# Calculated electron affinities of radicals (isolated molecules, 298.15 K, ±2 kJ/mol)

radical: anion; electron affinity (kJ/mol)
- CCCOC(=O)[C](O)S(C)(=O)=O: CCCOC(=O)[C-](O)S(C)(=O)=O; 232.8
- [CH2]S(=O)(=O)C(O)C(=O)OCCC: [CH2-]S(=O)(=O)C(O)C(=O)OCCC; 258.0
- CCCOC(=O)[C](O)SC: CCCOC(=O)[C-](O)SC; 141.4
- CCOC(=O)[C](C)O: CCOC(=O)[C-](C)O; 101.6
- CCOC(=O)C(C)[O]: CCOC(=O)C(C)[O-]; 232.5
- CCOC(=O)[C](O)Br: CCOC(=O)[C-](O)Br; 145.3
- CCOC(=O)[C](O)C(=O)OC: CCOC(=O)[C-](O)C(=O)OC; 196.6
- CCOC(=O)C([O])C(=O)OC: CCOC(=O)C([O-])C(=O)OC; 267.1
- CCOC(=O)[C](O)C(C)C: CCOC(=O)[C-](O)C(C)C; 111.9
- CCOC(=O)C([O])C(C)C: CCOC(=O)C([O-])C(C)C; 227.8
- CCOC(=O)[C](O)C(F)(F)F: CCOC(=O)[C-](O)C(F)(F)F; 194.4
- CCOC(=O)C([O])C(F)(F)F: CCOC(=O)C([O-])C(F)(F)F; 296.2
- CCOC(=O)[C](O)C1CC1: CCOC(=O)[C-](O)C1CC1; 104.4
- CCOC(=O)C([O])C1CC1: CCOC(=O)C([O-])C1CC1; 237.0
- CCOC(=O)[C](O)C=O: CCOC(=O)[C-](O)C=O; 220.9
- CCOC(=O)C([O])C=O: CCOC(=O)C([O-])C=O; 276.4
- CCOC(=O)[C](O)CC: CCOC(=O)[C-](O)CC; 106.5
- CCOC(=O)C([O])CC: CCOC(=O)C([O-])CC; 227.1
- CCOC(=O)[C](O)CO: CCOC(=O)[C-](O)CO; 144.0
- CCOC(=O)C([O])CO: CCOC(=O)C([O-])CO; 274.4
- CCOC(=O)C(O)C[O]: CCOC(=O)C(O)C[O-]; 257.5
- CCOC(=O)[C](O)Cl: CCOC(=O)[C-](O)Cl; 136.6